**Bonds broken and formed, computed (gas phase, 298.15 K, bond dissociation enthalpies in kJ/mol, from a machine-learned potential, ±1.8 kJ/mol)**

C=NC(=O)CCl + [H][H] → C=N + O=CCCl: ΔH 1 kJ/mol
  broken: N-C in C=NC(=O)CCl 306, H-H in [H][H] 435
  formed: N-H in C=N 367, C-H in O=CCCl 373